Calculated geometry (gas phase, Å, at the energy minimum)

25
C7H15BrN2
N -1.362 -0.578 -1.957
H -2.223 -0.059 0.306
C 1.609 1.036 1.025
H 1.276 -1.033 1.474
H 1.019 1.956 1.049
N -2.294 -1.640 -1.787
H -3.112 -1.274 -1.321
C -0.430 -0.398 -0.845
H -0.837 -0.797 -2.793
H 0.285 1.477 -1.545
C -1.177 0.250 0.323
H 2.555 1.267 1.516
H 1.159 -0.001 2.877
H -0.024 -1.376 -0.532
H 1.061 0.099 -2.301
C 0.905 -0.063 1.820
C 0.707 0.490 -1.342
H 2.448 -0.332 -0.385
H -0.989 -1.044 2.040
C 1.911 0.621 -0.414
H -1.905 -2.371 -1.197
C -0.611 -0.085 1.695
H 2.596 1.344 -0.859
Br -1.394 1.183 2.981
H -1.173 1.329 0.173
SMILES: NN[C@H]1CCCC[C@@H](Br)C1

39
C13H15BrN4O5S
N -0.285 -1.300 -0.972
C 1.047 -1.224 -1.011
H -4.923 -2.124 -0.914
H -3.219 -2.360 -4.001
H -2.504 -2.290 -0.629
O 1.661 2.810 1.591
H 3.107 0.246 4.018
H -6.572 -0.967 -2.217
N 3.392 0.356 1.967
H -4.601 0.947 -0.856
C -5.048 -0.002 -1.128
H 4.005 -1.330 0.897
C 3.687 1.249 0.880
O -3.313 -2.444 -3.044
N 5.645 2.924 1.386
C -0.248 0.901 -0.030
O -2.298 -0.439 -3.143
C -6.112 -0.031 -1.928
C -2.787 -1.328 -2.507
H 5.245 -0.698 2.011
H 1.566 -2.078 -1.424
H 3.916 0.677 -0.017
C 4.171 -0.872 1.870
S 2.197 2.193 0.421
Br -1.237 2.369 0.558
C -2.934 -1.360 -0.997
H 4.542 1.187 3.556
N 1.789 -0.214 -0.597
C -0.923 -0.247 -0.500
O -2.250 -0.245 -0.432
O 2.501 2.961 -0.744
C 4.772 2.213 1.121
C 1.128 0.835 -0.088
H 3.831 -1.560 2.642
C 3.502 0.955 3.295
H 2.911 1.864 3.340
H -6.552 0.878 -2.310
C -4.395 -1.232 -0.578
H -4.411 -1.220 0.513
SMILES: C=CC[C@H](Oc1ncnc(S(=O)(=O)[C@@H](C#N)N(C)C)c1Br)C(=O)O

30
C12H15NOS
H -4.519 -3.658 0.259
H -3.218 0.368 -0.410
H 0.853 2.653 -2.476
H -1.129 0.999 0.174
H 0.964 1.875 1.987
C 3.057 0.768 -0.554
H 2.599 -0.209 -0.732
H -0.541 -2.467 1.357
C 1.137 1.950 -1.695
C 2.672 1.253 0.839
H -2.300 -4.196 1.213
C -3.753 -2.898 0.320
H 0.618 1.008 -1.883
H 2.961 1.345 -2.627
H 4.136 0.616 -0.592
C -3.020 -0.636 -0.056
C -1.768 -0.941 0.484
C -1.507 -2.233 0.942
H 3.155 2.209 1.046
C 2.642 1.735 -1.658
H -4.968 -1.357 -0.557
C 0.444 0.081 1.003
C -2.507 -3.197 0.855
N -0.830 0.104 0.534
S 0.511 2.671 -0.156
H 3.137 2.698 -1.514
C 1.165 1.441 1.004
O 1.005 -0.905 1.446
C -4.004 -1.609 -0.138
H 3.006 0.533 1.584
SMILES: O=C(Nc1ccccc1)[C@H]1CCCCS1

42
C13H18F3N5O3
C -2.253 3.520 -1.455
F -1.000 -2.971 -3.796
C -0.638 0.975 0.826
C -0.470 -0.300 0.006
H 1.946 -1.984 -0.345
N 4.259 -2.286 3.063
H 3.026 -4.940 4.129
H -0.303 2.597 -1.375
H -2.558 0.637 -1.924
H 1.288 -3.256 2.596
F 0.771 -1.746 -3.733
C 3.287 -3.107 3.346
O 0.240 -0.023 -1.200
N -1.670 3.213 0.890
C -1.351 2.295 -1.283
H -2.618 1.490 0.231
O -0.222 -1.995 1.633
H -1.435 -0.764 -0.207
O -1.133 -1.066 -2.786
F 0.082 -2.740 -1.958
C -1.654 1.159 -2.247
H -3.347 4.318 0.257
H -1.853 1.535 -3.252
H -3.248 3.199 -1.767
H -0.720 3.517 1.065
H 0.215 0.462 -3.101
C -0.513 0.161 -2.352
H -1.806 5.119 -0.003
H -0.984 0.715 1.827
N 3.250 -3.997 4.409
C -1.615 1.938 0.186
N 3.824 -1.504 1.996
H -1.878 4.206 -2.213
H 0.345 1.447 0.920
H 4.134 -3.980 4.896
C -0.325 -2.103 -3.063
C 2.627 -1.907 1.681
C 1.826 -1.367 0.552
C -2.313 4.157 -0.045
C 0.339 -1.304 0.811
N 2.237 -2.934 2.498
H 2.213 -0.386 0.287
SMILES: Nc1nnc(CC(=O)[C@H]2C[C@H]3NCC[C@@H]3C[C@H](OC(F)(F)F)O2)[nH]1

42
C13H18F3N5O3
F -1.614 -0.834 -3.110
H -0.104 2.560 0.128
C 1.236 -0.289 0.772
C 1.654 0.967 1.512
C 2.392 -1.263 0.557
C -0.608 2.067 0.962
H -0.302 4.843 2.329
O 3.320 -1.317 1.325
H 2.303 0.685 2.342
O 0.721 0.043 -0.518
H -1.992 3.763 1.049
H -2.212 2.556 2.310
H 0.776 -2.914 -2.945
H 0.494 -0.858 1.343
H -2.356 1.152 0.062
H -0.058 1.103 2.778
C -1.384 0.858 0.460
H -1.578 0.169 1.285
N -0.997 -3.616 -0.426
C 0.444 1.727 2.015
O -0.901 0.861 -1.847
H 2.533 -1.550 -1.541
H -2.548 -4.385 -2.237
C -0.788 0.227 -3.015
H 2.230 1.600 0.835
N 0.394 -3.065 -2.029
H 1.291 3.006 3.393
C 0.978 -2.790 -0.823
C -0.831 -3.573 -1.719
H 3.104 -2.913 -0.562
F -1.106 1.073 -3.978
C -0.673 0.106 -0.650
C -1.464 3.085 1.718
C -0.469 3.813 2.642
C 2.320 -2.165 -0.664
N 0.173 -3.120 0.146
H -1.092 -0.896 -0.778
N -1.713 -4.033 -2.681
F 0.441 -0.240 -3.265
H -0.847 3.835 3.667
N 0.785 3.049 2.520
H -1.955 -3.326 -3.360
SMILES: Nc1nnc(CC(=O)[C@H]2C[C@H]3NCC[C@@H]3C[C@@H](OC(F)(F)F)O2)[nH]1

29
C11H13NO4
C -4.351 -0.240 -0.878
C 0.102 0.211 0.246
C 3.642 1.102 -0.192
H -1.209 1.563 -0.788
O 2.447 0.407 0.213
C -0.965 -1.590 1.430
C 4.804 0.302 0.333
H -6.236 -0.082 -1.833
H -5.392 1.473 -1.595
C 0.194 -0.926 1.045
O -3.506 0.545 -0.148
O -4.090 -1.358 -1.221
C -5.619 0.503 -1.161
H -3.115 -1.642 1.313
C -2.281 0.004 0.225
H -6.148 0.674 -0.225
C -1.143 0.680 -0.169
H 3.622 2.108 0.223
C -2.211 -1.129 1.024
H 5.647 -1.530 -0.002
H 4.725 0.243 1.425
H 1.162 -1.281 1.362
C 1.302 0.969 -0.202
H 4.025 -1.527 -0.103
N 4.855 -0.995 -0.330
H 5.717 0.849 0.097
O 1.257 1.977 -0.862
H 3.664 1.162 -1.278
H -0.900 -2.472 2.051
SMILES: CC(=O)Oc1cccc(C(=O)OCCN)c1